Calculated enthalpies of homolysis of CC(C)c1cc(O)cc(C#N)c1 (gas phase, 298.15 K, machine-learned potential, ±0.5 kcal/mol)

bond,radicals formed,enthalpy of homolysis (kcal/mol)
C-C,CC(C)c1c[c]cc(O)c1 + [C]#N,133.8
C-H,CC(C)c1cc(O)[c]c(C#N)c1 + [H] (hydrogen atom),115.5
C-H,CC(C)c1[c]c(C#N)cc(O)c1 + [H] (hydrogen atom),114.8
C-H,CC(C)c1[c]c(O)cc(C#N)c1 + [H] (hydrogen atom),113.2
C-O,CC(C)c1c[c]cc(C#N)c1 + [OH] (hydroxyl radical),111.8
C-C,C[CH]C (isopropyl radical) + N#Cc1c[c]cc(O)c1,102.1
C-H,[CH2]C(C)c1cc(O)cc(C#N)c1 + [H] (hydrogen atom),101.7
O-H,CC(C)c1cc([O])cc(C#N)c1 + [H] (hydrogen atom),89.6
C-H,C[C](C)c1cc(O)cc(C#N)c1 + [H] (hydrogen atom),86.9
C-C,[CH3] (methyl radical) + C[CH]c1cc(O)cc(C#N)c1,77.1